# Conformers of C[C@@H](Cc1nc(CCO)cc2cnnnc12)/N=C/c1ccccc1 (computed, gas phase, atoms numbered as in the SMILES, hydrogens last, from a machine-learned potential, ±0.1 kcal/mol)

conformer: shape | ΔE (kcal/mol)
1: C1-C2-C3-C4 175°; C2-C3-C4-N5 -99°; N5-C6-C7-C8 55°; C6-C7-C8-O9 -72°; C7-C8-O9-H35 48°; hydrogen bond O9-H···N5 2.05 Å | 0.00
2: C1-C2-C3-C4 175°; C2-C3-C4-N5 77°; N5-C6-C7-C8 44°; C6-C7-C8-O9 -72°; C7-C8-O9-H35 51°; hydrogen bond O9-H···N5 2.04 Å | 1.52
3: C1-C2-C3-C4 173°; C2-C3-C4-N5 43°; N5-C6-C7-C8 36°; C6-C7-C8-O9 -70°; C7-C8-O9-H35 56°; hydrogen bond O9-H···N5 2.00 Å | 1.80
4: C1-C2-C3-C4 -62°; C2-C3-C4-N5 101°; N5-C6-C7-C8 -49°; C6-C7-C8-O9 73°; C7-C8-O9-H35 -49°; hydrogen bond O9-H···N5 2.04 Å | 2.75
5: C1-C2-C3-C4 -66°; C2-C3-C4-N5 101°; N5-C6-C7-C8 44°; C6-C7-C8-O9 -73°; C7-C8-O9-H35 51°; hydrogen bond O9-H···N5 2.04 Å | 2.96